Reaction enthalpies from bond strengths (computed, gas phase, 298.15 K, bond dissociation enthalpies in kcal/mol, machine-learned potential, ±0.5 kcal/mol):

CC(=O)CC(O)CCO + hydrogen chloride, Cl → CC(=O)CC(O)CC(O)Cl + hydrogen, [H][H]; broken C-H in CC(=O)CC(O)CCO 93.4, Cl-H in hydrogen chloride, Cl 103.0; formed C-Cl in CC(=O)CC(O)CC(O)Cl 82.4, H-H in hydrogen, [H][H] 104.1; ΔH 196.4 - 186.5 = 9.9 kcal/mol